A distorted molecule: calculated positions (Å) and forces (eV/Å, ±0.009); atoms in the order of the SMILES, hydrogens last

## CC(=O)Cc1cccc(Cc2ccc(Cl)cc2)c1

Energy above the relaxed shape: 2.299 eV

atom  x (Å)   y (Å)   z (Å)   Fx (eV/Å)  Fy (eV/Å)  Fz (eV/Å)
C1    -0.966  -3.499  -1.841  -0.592     -0.148     -2.533
C2    -1.438  -2.271  -2.683  -1.359     -0.218     2.733
O3    -2.604  -1.843  -2.610  2.312      -0.957     -0.623
C4    -0.302  -1.525  -3.280  -4.502     4.815      -1.734
C5    0.412   -0.675  -2.281  -0.767     -0.301     -0.580
C6    1.741   -0.933  -2.083  1.363      -0.222     0.217
C7    2.454   -0.194  -1.125  0.806      -0.125     0.031
C8    1.854   0.799   -0.378  -2.966     -1.533     -1.623
C9    0.427   1.004   -0.582  1.418      0.722      -0.424
C10   -0.222  2.098   0.194   0.517      -0.149     1.196
C11   -0.259  1.856   1.679   -3.258     -4.930     -4.193
C12   0.387   2.569   2.502   1.709      2.981      7.398
C13   0.286   2.326   3.982   1.355      1.204      -2.722
C14   -0.372  1.254   4.358   -1.590     -3.081     -0.378
Cl15  -0.436  0.781   5.990   -0.072     -0.153     1.093
C16   -1.005  0.334   3.419   -0.115     0.876      0.955
C17   -0.997  0.656   2.109   1.309      1.455      0.263
C18   -0.280  0.347   -1.588  5.816      -1.628     1.614
H19   -1.846  -3.882  -1.338  0.344      -0.076     0.517
H20   -0.070  -3.265  -1.266  -0.399     0.061      0.264
H21   -0.645  -4.257  -2.614  -0.257     0.509      0.811
H22   0.293   -2.098  -3.866  1.988      -1.784     -1.509
H23   -0.927  -0.739  -4.038  1.846      -1.941     1.639
H24   2.315   -1.689  -2.682  -0.935     0.704      0.650
H25   3.510   -0.444  -0.986  -0.298     0.277      -0.003
H26   2.352   1.349   0.348   0.828      0.837      1.131
H27   0.238   3.041   0.083   1.104      0.975      -0.480
H28   -1.194  2.304   -0.115  -1.937     -0.155     -0.807
H29   0.850   3.503   2.359   0.748      0.765      -1.142
H30   0.834   2.900   4.716   -0.085     0.286      -0.248
H31   -1.563  -0.534  3.768   0.334      0.246      0.137
H32   -1.473  0.004   1.419   -0.267     -0.199     -0.727
H33   -1.210  0.597   -1.786  -4.402     0.886      -0.923